Calculated electron affinities of radicals (gas phase, 298.15 K, ±0.5 kcal/mol)

{"radical": "C#Cc1ccnc([NH])c1", "anion": "C#Cc1ccnc([NH-])c1", "electron_affinity_kcal_per_mol": 51.7}
{"radical": "[CH2]C(=O)c1ccnc(C=C)c1", "anion": "C=Cc1cc(C([CH2-])=O)ccn1", "electron_affinity_kcal_per_mol": 55.4}
{"radical": "C#Cc1ccnc(S([CH2])(=O)=O)c1", "anion": "C#Cc1ccnc(S([CH2-])(=O)=O)c1", "electron_affinity_kcal_per_mol": 57.5}
{"radical": "C#Cc1ccnc([S])c1", "anion": "C#Cc1ccnc([S-])c1", "electron_affinity_kcal_per_mol": 64.2}
{"radical": "[C]#Cc1ccnc(C2CC2)c1", "anion": "[C-]#Cc1ccnc(C2CC2)c1", "electron_affinity_kcal_per_mol": 80.0}
{"radical": "[C]#Cc1ccnc(N)c1", "anion": "[C-]#Cc1ccnc(N)c1", "electron_affinity_kcal_per_mol": 80.3}
{"radical": "[C]#Cc1ccnc(CC)c1", "anion": "[C-]#Cc1ccnc(CC)c1", "electron_affinity_kcal_per_mol": 81.8}
{"radical": "[C]#Cc1ccnc(OC)c1", "anion": "[C-]#Cc1ccnc(OC)c1", "electron_affinity_kcal_per_mol": 82.5}
{"radical": "[C]#Cc1ccnc(S)c1", "anion": "[C-]#Cc1ccnc(S)c1", "electron_affinity_kcal_per_mol": 86.1}
{"radical": "[C]#Cc1ccnc(C(F)(F)F)c1", "anion": "[C-]#Cc1ccnc(C(F)(F)F)c1", "electron_affinity_kcal_per_mol": 90.9}
{"radical": "[C]#Cc1ccnc(S(C)(=O)=O)c1", "anion": "[C-]#Cc1ccnc(S(C)(=O)=O)c1", "electron_affinity_kcal_per_mol": 92.1}